## Heats of reaction, calculated (gas phase, 298.15 K, from a machine-learned potential, ±4 kJ/mol)

reaction: ΔH (kJ/mol) | ΔG (kJ/mol)
CNc1cccc(OC)c1 + O[N+](=O)[O-] ⇌ CNc1cc(OC)ccc1[N+](=O)[O-] + O: -144.9 | -138.1
CNc1cccc(OC)c1 + ClCl ⇌ CNc1cccc(OC)c1Cl + Cl: -120.9 | -118.4
CNc1cccc(OC)c1 + ClCl ⇌ CNc1cc(Cl)cc(OC)c1 + Cl: -125.4 | -123.5
CNc1cccc(OC)c1 + O[N+](=O)[O-] ⇌ CNc1cc(OC)cc([N+](=O)[O-])c1 + O: -133.2 | -127.5
CNc1cccc(OC)c1 + ClCl ⇌ CNc1cccc(OCCl)c1 + Cl: -126.9 | -123.6
CNc1cccc(OC)c1 + ClCl ⇌ COc1cccc(NCCl)c1 + Cl: -134.9 | -132.4
CNc1cccc(S(C)(=O)=O)c1 + ClCl ⇌ CNc1cccc(S(=O)(=O)CCl)c1 + Cl: -97.7 | -94.7
CNc1cccc(S(C)(=O)=O)c1 + ClCl ⇌ CS(=O)(=O)c1cccc(NCCl)c1 + Cl: -133.0 | -129.7
CNc1cccc(S(C)(=O)=O)c1 + ClCl ⇌ CNc1cc(Cl)cc(S(C)(=O)=O)c1 + Cl: -120.5 | -118.6
CNc1cccc(S(C)(=O)=O)c1 + O[N+](=O)[O-] ⇌ CNc1ccc([N+](=O)[O-])c(S(C)(=O)=O)c1 + O: -102.2 | -95.4
CNc1cccc(S(C)(=O)=O)c1 + O[N+](=O)[O-] ⇌ CNc1cccc(S(C)(=O)=O)c1[N+](=O)[O-] + O: -99.7 | -91.0
CNc1cccc(S(C)(=O)=O)c1 + ClCl ⇌ CNc1cccc(S(C)(=O)=O)c1Cl + Cl: -110.0 | -106.3
COC(=O)CNc1cccc(-c2ccccc2)c1 + O[N+](=O)[O-] ⇌ COC(=O)CNc1cc(-c2ccccc2)cc([N+](=O)[O-])c1 + O: -131.8 | -125.5
COC(=O)CNc1cccc(-c2ccccc2)c1 + C ⇌ CNc1cccc(-c2ccccc2)c1 + COC(C)=O: 15.5 | 2.2
COC(=O)CNc1cccc(-c2ccccc2)c1 + ClCl ⇌ COC(=O)CNc1cc(Cl)cc(-c2ccccc2)c1 + Cl: -125.1 | -122.6
COC(=O)CNc1cccc(-c2ccccc2)c1 + ClCl ⇌ O=C(CNc1cccc(-c2ccccc2)c1)OCCl + Cl: -113.8 | -107.8
COC(=O)CNc1cccc(-c2ccccc2)c1 + ClCl ⇌ COC(=O)CNc1ccc(Cl)c(-c2ccccc2)c1 + Cl: -115.1 | -112.6
COC(=O)CNc1cccc(-c2ccccc2)c1 + ClCl ⇌ COC(=O)C(Cl)Nc1cccc(-c2ccccc2)c1 + Cl: -127.7 | -123.9
COC(=O)CNc1cccc(-c2ccccc2)c1 + O ⇌ CO + O=C(O)CNc1cccc(-c2ccccc2)c1: 21.6 | 16.1
COC(=O)CNc1cccc(-c2ccccc2)c1 + C ⇌ CCNc1cccc(-c2ccccc2)c1 + COC=O: 37.5 | 27.3
COC(=O)CNc1cccc(C(=O)O)c1 + ClCl ⇌ COC(=O)CNc1ccc(Cl)c(C(=O)O)c1 + Cl: -97.8 | -95.0
COC(=O)CNc1cccc(C(=O)O)c1 + O[N+](=O)[O-] ⇌ COC(=O)CNc1ccc([N+](=O)[O-])c(C(=O)O)c1 + O: -101.5 | -94.9
COC(=O)CNc1cccc(C(=O)O)c1 + CN ⇌ CNC(=O)c1cccc(NCC(=O)OC)c1 + O: -22.3 | -19.1
COC(=O)CNc1cccc(C(=O)O)c1 + CO ⇌ COC(=O)CNc1cccc(C(=O)OC)c1 + O: -20.3 | -14.7
COC(=O)CNc1cccc(C(=O)O)c1 + ClCl ⇌ COC(=O)C(Cl)Nc1cccc(C(=O)O)c1 + Cl: -124.9 | -121.4
COC(=O)CNc1cccc(C(=O)O)c1 + O[N+](=O)[O-] ⇌ COC(=O)CNc1cc(C(=O)O)ccc1[N+](=O)[O-] + O: -125.4 | -118.8
COC(=O)CNc1cccc(C(=O)O)c1 + C ⇌ CNc1cccc(C(=O)O)c1 + COC(C)=O: 15.5 | 3.0
COC(=O)CNc1cccc(C(=O)O)c1 ⇌ COC(=O)CNc1ccccc1 + O=C=O: -13.7 | -58.8